Relaxed molecules: computed positions (Å); atoms in the order of the SMILES, hydrogens last

14
C4H6F2OS
F 1.144 2.878 -1.175
C 0.951 2.190 -0.021
F 2.158 2.044 0.572
C 0.370 0.843 -0.361
O 0.017 0.238 0.859
C -0.512 -1.013 0.774
C -0.741 -1.708 -0.344
S -1.435 -3.322 -0.399
H 0.315 2.777 0.639
H -0.505 0.983 -0.999
H 1.121 0.257 -0.895
H -0.740 -1.396 1.757
H -0.508 -1.319 -1.324
H -1.635 -3.452 0.918

Bonds of each atom but hydrogen, with their lengths:
F1: C2 1.357
C2: F1 1.357, F3 1.353, C4 1.506, H9 1.088
F3: C2 1.353
C4: C2 1.506, O5 1.407, H10 1.092, H11 1.092
O5: C4 1.407, C6 1.361
C6: O5 1.361, C7 1.336, H12 1.079
C7: C6 1.336, S8 1.758, H13 1.080
S8: C7 1.758, H14 1.338

Double bond: C6=C7

SMILES: FC(F)CO/C=C/S


26
C10H10F3NO2
C 2.877 3.403 -1.540
O 1.928 3.182 -0.511
C 1.114 2.110 -0.644
C 1.141 1.227 -1.722
C 0.247 0.164 -1.749
C -0.660 -0.065 -0.714
C -1.539 -1.240 -0.842
N -2.099 -1.968 0.043
C -1.902 -1.715 1.437
O -2.187 -2.908 2.178
C -1.138 -3.705 2.400
F -0.225 -3.133 3.201
F -0.491 -4.048 1.284
F -1.568 -4.805 2.993
C -0.683 0.848 0.350
C 0.187 1.920 0.385
H 3.563 2.560 -1.628
H 3.428 4.291 -1.249
H 2.385 3.577 -2.497
H 1.836 1.359 -2.536
H 0.261 -0.512 -2.594
H -1.712 -1.553 -1.871
H -0.894 -1.373 1.684
H -2.632 -0.996 1.801
H -1.407 0.748 1.144
H 0.166 2.632 1.197

Bonds of each atom but hydrogen, with their lengths:
C1: O2 1.417, H17 1.090, H18 1.085, H19 1.090
O2: C1 1.417, C3 1.353
C3: O2 1.353, C4 1.394, C16 1.398
C4: C3 1.394, C5 1.389, H20 1.078
C5: C4 1.389, C6 1.395, H21 1.082
C6: C5 1.395, C7 1.473, C15 1.402
C7: C6 1.473, N8 1.275, H22 1.089
N8: C7 1.275, C9 1.430
C9: N8 1.430, O10 1.433, H23 1.093, H24 1.087
O10: C9 1.433, C11 1.336
C11: O10 1.336, F12 1.343, F13 1.335, F14 1.322
F12: C11 1.343
F13: C11 1.335
F14: C11 1.322
C15: C6 1.402, C16 1.381, H25 1.079
C16: C3 1.398, C15 1.381, H26 1.080

Double bond: C7=N8
Aromatic bonds: C3:C4, C3:C16, C4:C5, C5:C6, C6:C15, C15:C16

SMILES: COc1ccc(/C=N\COC(F)(F)F)cc1